Calculated positions (Å) and forces (meV/Å, ±9), a distorted molecule. Atoms in the order of the SMILES, hydrogens last

COc1ccc(C[C@H](C=O)CC#N)cc1

Energy above the relaxed shape: 1020 meV

atom x y z Fx Fy Fz
C1 -4.362 0.748 0.916 18 8 -43
O2 -3.187 0.894 1.690 -3 -6 -5
C3 -2.053 0.331 1.199 2 19 41
C4 -1.975 -0.364 -0.004 115 -32 53
C5 -0.751 -0.899 -0.408 236 -144 -192
C6 0.396 -0.756 0.363 -672 1441 1547
C7 1.751 -1.145 0.036 -1226 -5367 -5900
C8 2.631 -0.231 -0.743 873 1486 521
C9 3.164 0.704 0.314 557 571 -385
O10 3.098 1.906 0.260 -54 144 155
C11 1.964 0.569 -1.859 -74 -139 49
C12 1.497 -0.307 -2.932 -19 -28 25
N13 1.130 -1.033 -3.753 -1 5 -22
C14 0.294 -0.060 1.573 -802 272 236
C15 -0.911 0.478 1.990 38 -17 89
H16 -4.625 -0.304 0.796 -3 -3 1
H17 -5.146 1.258 1.463 -3 5 9
H18 -4.246 1.207 -0.068 -6 -7 26
H19 -2.841 -0.499 -0.630 0 -17 -13
H20 -0.699 -1.436 -1.346 27 -1 -23
H21 2.256 -1.766 0.716 741 -171 1463
H22 1.545 -2.080 -0.855 527 2178 2190
H23 3.507 -0.755 -1.143 -200 -217 122
H24 3.649 0.201 1.172 -63 -8 9
H25 2.663 1.297 -2.269 15 -23 46
H26 1.115 1.124 -1.463 -13 19 2
H27 1.165 0.060 2.204 14 12 -23
H28 -0.994 1.013 2.924 -26 18 23